# Enthalpies of isomers of C10H15N (computed, gas phase, 298.15 K, from a machine-learned potential, ±2 kJ/mol)

isomer: relative enthalpy (kJ/mol)
- Cc1cncc(C(C)(C)C)c1: 0.0
- CCc1cncc(C(C)C)c1: 3.9
- CCc1ccncc1C(C)C: 8.1